Calculated positions (bohr), relaxed molecules. Atoms in the order of the SMILES, hydrogens last

atom x y z
C1 -2.100 -6.036 0.290
S2 -0.065 -4.384 2.344
O3 -0.197 -5.482 4.818
O4 2.322 -4.090 1.101
C5 -1.568 -1.344 2.604
O6 -2.020 -0.215 0.265
C7 -0.383 1.644 -0.563
C8 2.141 1.789 0.136
C9 3.609 3.752 -0.823
C10 2.590 5.520 -2.470
C11 0.063 5.323 -3.179
C12 -1.431 3.392 -2.224
H13 -3.934 -6.254 1.187
H14 -1.221 -7.867 -0.015
H15 -2.239 -4.994 -1.474
H16 -0.351 -0.230 3.842
H17 -3.378 -1.683 3.525
H18 2.985 0.365 1.326
H19 5.577 3.869 -0.287
H20 3.751 7.029 -3.206
H21 -0.753 6.682 -4.464
H22 -3.401 3.217 -2.732

Bonds of each atom but hydrogen, with their lengths:
C1: S2 3.330, H13 2.053, H14 2.054, H15 2.053
S2: C1 3.330, O3 2.710, O4 2.707, C5 3.401
O3: S2 2.710
O4: S2 2.707
C5: S2 3.401, O6 2.636, H16 2.063, H17 2.059
O6: C5 2.636, C7 2.612
C7: O6 2.612, C8 2.623, C12 2.629
C8: C7 2.623, C9 2.632, H18 2.039
C9: C8 2.632, C10 2.622, H19 2.043
C10: C9 2.622, C11 2.632, H20 2.041
C11: C10 2.632, C12 2.622, H21 2.041
C12: C7 2.629, C11 2.622, H22 2.042

Double bonds: S2=O3, S2=O4
Aromatic bonds: C7:C8, C7:C12, C8:C9, C9:C10, C10:C11, C11:C12

SMILES: CS(=O)(=O)COc1ccccc1


atom x y z
C1 -4.515 1.787 1.796
C2 -2.445 1.241 3.125
C3 -0.127 0.121 1.984
S4 2.457 2.429 1.991
C5 1.238 4.809 0.039
C6 0.166 4.564 -2.258
N7 -0.094 2.410 -3.745
C8 -1.424 2.841 -6.104
C9 2.160 0.877 -4.107
C10 0.813 -2.170 3.420
C11 2.913 -3.813 2.231
C12 1.513 -6.168 3.234
C13 -0.898 -4.538 3.453
H14 -4.587 1.426 -0.218
H15 -6.163 2.612 2.676
H16 -2.367 1.641 5.135
H17 -0.512 -0.399 0.023
H18 1.229 6.676 0.862
H19 -0.713 6.246 -3.037
H20 -0.276 3.892 -7.474
H21 -3.156 3.889 -5.747
H22 -1.928 1.030 -6.937
H23 3.068 0.491 -2.308
H24 3.530 1.839 -5.329
H25 1.623 -0.901 -4.995
H26 1.326 -1.632 5.348
H27 2.823 -3.709 0.174
H28 4.853 -3.494 2.833
H29 1.439 -7.831 2.030
H30 2.214 -6.717 5.090
H31 -2.031 -4.631 1.734
H32 -2.124 -4.818 5.078

Bonds of each atom but hydrogen, with their lengths:
C1: C2 2.520, H14 2.047, H15 2.042
C2: C1 2.520, C3 2.816, H16 2.051
C3: C2 2.816, S4 3.465, C10 2.863, H17 2.065
S4: C3 3.465, C5 3.311
C5: S4 3.311, C6 2.547, H18 2.040
C6: C5 2.547, N7 2.630, H19 2.051
N7: C6 2.630, C8 2.742, C9 2.750
C8: N7 2.742, H20 2.074, H21 2.056, H22 2.056
C9: N7 2.750, H23 2.052, H24 2.073, H25 2.059
C10: C3 2.863, C11 2.919, C13 2.922, H26 2.066
C11: C10 2.919, C12 2.918, H27 2.062, H28 2.056
C12: C11 2.918, C13 2.919, H29 2.054, H30 2.059
C13: C10 2.922, C12 2.919, H31 2.061, H32 2.055

Double bonds: C1=C2, C5=C6

SMILES: C=C[C@@H](S/C=C\N(C)C)C1CCC1


atom x y z
C1 -3.945 -2.345 -5.540
C2 -3.624 -3.206 -3.195
C3 -1.188 -3.014 -1.806
N4 -0.335 -5.350 -0.575
C5 -0.142 -4.352 1.799
O6 0.627 -5.178 3.770
C7 -1.264 -1.821 0.896
C8 0.235 0.539 1.336
C9 1.960 0.704 3.320
C10 3.322 2.915 3.711
C11 2.958 4.980 2.115
C12 4.363 7.265 2.511
N13 5.490 9.114 2.825
C14 1.230 4.831 0.125
C15 -0.119 2.621 -0.250
H16 -5.747 -2.477 -6.489
H17 -2.399 -1.486 -6.566
H18 -5.176 -4.083 -2.184
H19 0.267 -2.152 -2.984
H20 0.302 -6.994 -1.292
H21 -3.203 -1.603 1.563
H22 2.233 -0.901 4.553
H23 4.662 3.047 5.244
H24 0.959 6.439 -1.101
H25 -1.462 2.503 -1.788

Bonds of each atom but hydrogen, with their lengths:
C1: C2 2.519, H16 2.041, H17 2.045
C2: C1 2.519, C3 2.811, H18 2.049
C3: C2 2.811, N4 2.775, C7 2.955, H19 2.061
N4: C3 2.775, C5 2.582, H20 1.903
C5: N4 2.582, O6 2.271, C7 2.912
O6: C5 2.271
C7: C3 2.955, C5 2.912, C8 2.830, H21 2.062
C8: C7 2.830, C9 2.634, C15 2.641
C9: C8 2.634, C10 2.626, H22 2.042
C10: C9 2.626, C11 2.635, H23 2.040
C11: C10 2.635, C12 2.711, C14 2.640
C12: C11 2.711, N13 2.188
N13: C12 2.188
C14: C11 2.640, C15 2.616, H24 2.040
C15: C8 2.641, C14 2.616, H25 2.045

Double bonds: C1=C2, C5=O6
Triple bond: C12#N13
Aromatic bonds: C8:C9, C8:C15, C9:C10, C10:C11, C11:C14, C14:C15

SMILES: C=C[C@@H]1NC(=O)[C@H]1c1ccc(C#N)cc1